Geometry (calculated, isolated molecules, Å, at the energy minimum):

NNc1ccccc1/C=N/O, C7H9N3O

20
NNc1ccccc1/C=N/O
H -1.551 0.959 1.987
H -1.939 -1.288 2.029
C -0.482 2.469 -0.850
H 2.296 -3.570 -1.282
H 0.800 1.555 -2.301
C 0.410 0.208 -0.692
N -0.981 -1.504 2.286
C -0.257 0.025 0.546
C 0.283 1.432 -1.357
N 1.405 -1.984 -0.872
N -0.111 -1.146 1.247
H -1.749 3.070 0.776
C -1.036 1.078 1.045
H 0.283 -1.927 0.748
C 1.216 -0.809 -1.348
C -1.144 2.278 0.358
O 2.202 -2.736 -1.746
H -0.752 -0.964 3.111
H -0.564 3.403 -1.385
H 1.671 -0.549 -2.301

Rotational constants (GHz): 1.571, 0.879, 0.566

CP(C)[SiH2]COC(F)(F)F, C4H10F3OPSi

20
CP(C)[SiH2]COC(F)(F)F
P -0.547 -0.851 -1.457
O -0.013 0.229 1.907
C -0.108 -0.337 -3.181
H 1.447 1.400 -0.661
C -1.728 0.504 -1.023
H 2.058 0.026 1.930
H -1.337 1.492 -1.269
C 1.195 -0.393 1.410
H -0.973 -0.506 -3.821
Si 1.277 -0.056 -0.447
H 2.474 -0.766 -0.947
H -1.950 0.466 0.041
H 1.156 -1.465 1.606
H 0.173 0.715 -3.248
F 0.745 0.603 3.967
C -0.230 0.075 3.219
F -0.332 -1.210 3.576
H 0.710 -0.951 -3.553
H -2.654 0.343 -1.574
F -1.363 0.682 3.525

Rotational constants (GHz): 1.963, 0.438, 0.399